Proton affinities (calculated, gas phase, 298.15 K, ±0.03 eV)

**CSc1cccc2cc(C(=O)O)[nH]c12**

ion formed: atom; proton affinity (eV)
CSc1cccc2cc(C(O)=[OH+])[nH]c12: O; 8.785
C[SH+]c1cccc2cc(C(=O)O)[nH]c12: S; 8.644

**CC(=O)c1cccc(C=CCC(=O)O)c1**

CC(=[OH+])c1cccc(C=CCC(=O)O)c1: O; 9.122

**CC(=O)Nc1ncccn1**

CC(=[OH+])Nc1ncccn1: O; 9.644

**N#CPCc1ccc(C(F)(F)F)cc1**

[NH+]#CPCc1ccc(C(F)(F)F)cc1: N; 8.225
N#C[PH2+]Cc1ccc(C(F)(F)F)cc1: P; 8.098